**Cube of single atoms of C, H, N and O, C5H3N3O7, computed**

Start (Å):
C (0.02, 0.04, 0.04); O (2.41, -0.10, -0.06); C (2.47, 1.02, 0.07); C (2.47, 2.27, 0.09); O (1.58, 2.43, 0.02); O (0.43, 2.57, 0.02); N (0.00, 1.74, -0.03); O (-0.00, 0.06, 1.90); H (1.65, -0.00, 2.64); C (2.58, 0.36, 2.53); O (2.60, 1.63, 2.55); N (2.27, 2.49, 2.50); O (1.06, 2.56, 2.40); O (0.08, 2.43, 2.54); C (0.11, 1.28, 2.38); H (2.42, 0.00, 1.20); H (2.54, 2.52, 1.22); N (-0.05, 2.49, 1.28)

Relaxed: C3HNO3, CNO2, CH2O and NO
Energy released: 8829 kJ/mol, ±2%

Relaxed positions (Å):
C 1.06 1.22 -0.54
O 2.58 -0.57 -0.68
C 2.38 0.61 -0.60
C 3.54 1.60 -0.57
O 3.39 2.78 -0.75
O -0.59 2.80 0.07
N 0.29 2.04 -0.23
O -0.37 0.79 2.53
H 2.24 -0.32 3.54
C 2.38 -0.14 2.46
O 2.90 0.87 2.06
N 1.82 3.68 2.04
O 1.07 3.71 2.92
O -1.69 2.09 4.04
C -1.08 1.65 2.91
H 2.02 -0.92 1.77
H 4.52 1.12 -0.42
N -1.82 2.77 2.72

Heated to 2200 K, 1.5 ps at each temperature: C3HNO3, CH2O, CO2 (carbon dioxide) and N2O


**Heart of single atoms of C, H and S, C6H6S7**

Start (Å):
S (-0.07, 1.37, 0.04); C (1.73, 3.11, 0.02); S (2.99, 2.99, -0.06); H (4.00, 2.19, 0.02); C (4.21, 0.97, -0.04); S (3.90, -0.23, 0.09); H (3.07, -1.23, -0.08); C (2.13, -2.14, 0.07); S (1.13, -3.08, -0.03); H (0.10, -3.93, 0.01); C (-1.08, -3.04, 0.11); S (-1.94, -2.05, -0.13); H (-3.02, -1.21, 0.00); C (-3.93, -0.21, -0.01); S (-4.42, 0.92, -0.08); H (-4.03, 2.21, 0.04); C (-2.95, 3.11, -0.00); S (-1.83, 3.19, 0.03); H (-0.52, 2.41, -0.04)

Relaxed: C2H2S2, CH2S2, 2 CHS and CS
Energy released: 46.5 eV, ±2%

Relaxed positions (Å):
S (-1.22, 0.67, 1.96); C (1.53, 2.46, 0.23); S (2.79, 2.84, -0.54); H (6.09, 1.02, 1.20); C (5.95, 0.19, 0.51); S (5.20, 0.07, -0.85); H (1.32, -0.14, -2.40); C (2.00, -0.48, -1.60); S (1.17, -1.21, -0.42); H (-1.20, -1.76, -0.02); C (-0.63, -1.24, -0.79); S (-1.30, -0.56, -2.08); H (-3.61, -0.87, -0.45); C (-3.85, -1.44, 0.45); S (-4.78, -1.18, 1.67); H (-4.37, 1.63, 0.76); C (-3.58, 2.13, 0.21); S (-2.04, 2.02, 0.40); H (-0.02, 1.21, 1.73)

Heated to 2200 K, 1.5 ps at each temperature: C2H2S2, 3 CHS, HS and CS


**House of single atoms of H, Na and O, Na5H5O6**

Start (Å):
O (-3.39, 0.04, 0.02); H (-1.77, -0.07, -0.08); Na (-0.18, 0.10, 0.15); O (1.36, -0.08, -0.01); H (2.89, 0.01, 0.07); Na (3.31, 1.27, 0.07); O (3.43, 2.77, 0.02); H (3.31, 4.36, 0.02); Na (2.42, 5.46, 0.04); O (1.25, 6.63, 0.01); H (0.24, 7.75, 0.03); Na (-0.99, 6.96, 0.02); O (-2.04, 5.83, -0.09); H (-3.31, 4.61, 0.10); Na (-3.50, 3.14, 0.03); O (-3.35, 1.61, 0.00)

Relaxed: Na5H5O6
Energy released: 35.0 eV, ±2%

Relaxed positions (Å):
O -2.77 0.88 0.08
H -3.46 0.28 -0.20
Na -0.54 0.20 -0.25
O 1.46 -0.02 0.46
H 1.69 -0.85 0.87
Na 2.93 1.52 0.39
O 3.71 3.49 0.20
H 4.66 3.58 0.12
Na 2.59 5.31 0.12
O 1.00 6.74 0.07
H 1.27 7.65 0.04
Na -1.10 6.36 0.06
O -2.89 5.21 -0.01
H -3.71 5.64 0.24
Na -2.98 3.15 -0.52
O -2.17 1.26 -1.26

Heated to 2200 K, 1.5 ps at each temperature: Na5H3O5 and H2O (water)